Computed conformers (isolated molecules, atoms numbered as in the SMILES, hydrogens last, from a machine-learned potential, ±0.004 eV)

**COC[C@@H](CC=O)OC**

| conformer | shape | relative energy (eV) |
| --- | --- | --- |
| 1 | C1-O2-C3-C4 83°; O2-C3-C4-C5 50°; C3-C4-C5-C6 -74°; C4-C5-C6-O7 -55°; C3-C4-O8-C9 158° | 0.000 |
| 2 | C1-O2-C3-C4 -179°; O2-C3-C4-C5 -51°; C3-C4-C5-C6 -67°; C4-C5-C6-O7 -5°; C3-C4-O8-C9 71° | 0.001 |
| 3 | C1-O2-C3-C4 178°; O2-C3-C4-C5 59°; C3-C4-C5-C6 -152°; C4-C5-C6-O7 11°; C3-C4-O8-C9 168° | 0.006 |
| 4 | C1-O2-C3-C4 -176°; O2-C3-C4-C5 -49°; C3-C4-C5-C6 -166°; C4-C5-C6-O7 13°; C3-C4-O8-C9 89° | 0.010 |
| 5 | C1-O2-C3-C4 -177°; O2-C3-C4-C5 171°; C3-C4-C5-C6 -74°; C4-C5-C6-O7 -1°; C3-C4-O8-C9 85° | 0.013 |

**COC[C@@H](CC=O)[Si](C)(C)C**

| conformer | shape | relative energy (eV) |
| --- | --- | --- |
| 1 | C1-O2-C3-C4 179°; O2-C3-C4-C5 -71°; C3-C4-C5-C6 -72°; C4-C5-C6-O7 -5°; C3-C4-Si8-C9 158° | 0.000 |
| 2 | C1-O2-C3-C4 -179°; O2-C3-C4-C5 62°; C3-C4-C5-C6 -153°; C4-C5-C6-O7 7°; C3-C4-Si8-C9 70° | 0.054 |
| 3 | C1-O2-C3-C4 -180°; O2-C3-C4-C5 -175°; C3-C4-C5-C6 -68°; C4-C5-C6-O7 -7°; C3-C4-Si8-C9 -160° | 0.064 |
| 4 | C1-O2-C3-C4 68°; O2-C3-C4-C5 55°; C3-C4-C5-C6 -148°; C4-C5-C6-O7 8°; C3-C4-Si8-C9 -51° | 0.070 |
| 5 | C1-O2-C3-C4 -180°; O2-C3-C4-C5 56°; C3-C4-C5-C6 -89°; C4-C5-C6-O7 -122°; C3-C4-Si8-C9 49° | 0.090 |

**COC[C@@H](CC=O)c1ccc(C#N)cc1**

| conformer | shape | relative energy (eV) |
| --- | --- | --- |
| 1 | C1-O2-C3-C4 -180°; O2-C3-C4-C5 -48°; C3-C4-C5-C6 -65°; C4-C5-C6-O7 -8°; C3-C4-C8-C9 -60° | 0.000 |
| 2 | C1-O2-C3-C4 179°; O2-C3-C4-C5 61°; C3-C4-C5-C6 -164°; C4-C5-C6-O7 7°; C3-C4-C8-C9 123° | 0.006 |
| 3 | C1-O2-C3-C4 -179°; O2-C3-C4-C5 -53°; C3-C4-C5-C6 -161°; C4-C5-C6-O7 10°; C3-C4-C8-C9 -59° | 0.008 |
| 4 | C1-O2-C3-C4 76°; O2-C3-C4-C5 57°; C3-C4-C5-C6 -164°; C4-C5-C6-O7 9°; C3-C4-C8-C9 119° | 0.044 |
| 5 | C1-O2-C3-C4 83°; O2-C3-C4-C5 51°; C3-C4-C5-C6 -77°; C4-C5-C6-O7 -44°; C3-C4-C8-C9 107° | 0.046 |